Vibrations (computed, isolated molecules, harmonic)

**O=C(Oc1c[nH]nn1)[C@]12CCC[C@H]3CCS[C@]31CCCN2, C14H20N4O2S**

Vibrational wavenumbers, cm⁻¹: 27, 38, 70, 82, 113, 139, 166, 173, 195, 222, 238, 246, 283, 316, 330, 355, 369, 373, 385, 413, 419, 451, 480, 527, 535, 578, 582, 598, 619, 645, 676, 714, 731, 758, 773, 795, 798, 828, 846, 854, 869, 881, 898, 909, 928, 952, 958, 982, 985, 1010, 1035, 1037, 1050, 1062, 1067, 1080, 1104, 1126, 1134, 1141, 1148, 1161, 1170, 1189, 1196, 1205, 1226, 1239, 1251, 1276, 1290, 1294, 1308, 1311, 1320, 1327, 1348, 1360, 1361, 1364, 1373, 1383, 1389, 1403, 1406, 1482, 1484, 1492, 1495, 1497, 1498, 1507, 1509, 1513, 1521, 1595, 1792, 2940, 3032, 3036, 3047, 3052, 3053, 3054, 3066, 3071, 3082, 3089, 3091, 3093, 3101, 3108, 3110, 3122, 3337, 3531, 3668
Zero-point energy: 9.381 eV
Entropy at 298.15 K (vibrations below 60 cm^-1 counted as 60): 555.5 J/(mol K)
Rotational constants (GHz): 0.655, 0.191, 0.176

**O=C(Oc1c[nH]nn1)[C@]12CCC[C@@H]3CCS[C@@]31CCCN2, C14H20N4O2S**

Vibrational wavenumbers, cm⁻¹: 20, 36, 55, 76, 79, 138, 164, 174, 196, 207, 236, 251, 270, 293, 340, 362, 366, 383, 390, 416, 424, 451, 491, 510, 548, 557, 559, 579, 612, 676, 684, 727, 731, 745, 760, 786, 794, 814, 822, 862, 870, 877, 893, 904, 940, 963, 975, 982, 994, 1012, 1023, 1035, 1046, 1066, 1070, 1073, 1093, 1113, 1127, 1134, 1153, 1158, 1174, 1204, 1221, 1225, 1240, 1251, 1262, 1274, 1278, 1290, 1310, 1313, 1322, 1340, 1360, 1363, 1368, 1372, 1383, 1386, 1390, 1396, 1402, 1478, 1492, 1494, 1496, 1500, 1506, 1509, 1510, 1519, 1536, 1595, 1788, 3017, 3026, 3028, 3034, 3040, 3052, 3060, 3060, 3068, 3069, 3078, 3085, 3095, 3101, 3112, 3127, 3134, 3337, 3534, 3667
Zero-point energy: 9.383 eV
Entropy at 298.15 K (vibrations below 60 cm^-1 counted as 60): 560.9 J/(mol K)
Rotational constants (GHz): 0.504, 0.231, 0.217

**C#C[C@H]1CCN(CN)C1, C7H12N2**

Vibrational wavenumbers, cm⁻¹: 39, 113, 118, 185, 224, 257, 308, 395, 404, 498, 533, 581, 629, 647, 647, 773, 856, 884, 915, 940, 994, 1010, 1058, 1082, 1095, 1126, 1166, 1192, 1211, 1225, 1270, 1286, 1313, 1321, 1336, 1364, 1385, 1400, 1427, 1500, 1505, 1511, 1529, 1670, 2172, 2923, 2939, 2952, 3074, 3079, 3083, 3099, 3102, 3137, 3463, 3514, 3602
Zero-point energy: 5.025 eV
Entropy at 298.15 K (vibrations below 60 cm^-1 counted as 60): 393.3 J/(mol K)
Rotational constants (GHz): 4.635, 0.850, 0.770

**CC(C)CN(C)COc1cscn1, C9H16N2OS**

Vibrational wavenumbers, cm⁻¹: 20, 28, 57, 78, 126, 154, 191, 198, 220, 232, 253, 266, 322, 361, 407, 421, 463, 502, 517, 522, 636, 666, 713, 752, 813, 843, 865, 886, 895, 927, 932, 941, 979, 985, 992, 1046, 1094, 1140, 1154, 1180, 1187, 1209, 1228, 1276, 1281, 1320, 1355, 1357, 1362, 1378, 1400, 1407, 1416, 1431, 1449, 1463, 1493, 1493, 1495, 1506, 1510, 1517, 1520, 1525, 1579, 2972, 2994, 3023, 3028, 3031, 3046, 3076, 3082, 3099, 3104, 3114, 3123, 3126, 3142, 3237, 3276
Zero-point energy: 6.720 eV
Entropy at 298.15 K (vibrations below 60 cm^-1 counted as 60): 497.6 J/(mol K)
Rotational constants (GHz): 1.282, 0.321, 0.297

**CC(=O)N[C@H]1CO[C@H](C(C)(C)C)C1, C10H19NO2**

Vibrational wavenumbers, cm⁻¹: 33, 51, 56, 65, 100, 124, 197, 217, 220, 257, 265, 285, 315, 337, 357, 383, 422, 431, 454, 469, 529, 609, 637, 683, 744, 790, 860, 926, 927, 948, 951, 954, 960, 962, 1004, 1011, 1032, 1046, 1054, 1060, 1097, 1117, 1152, 1209, 1238, 1250, 1261, 1276, 1286, 1308, 1322, 1356, 1376, 1388, 1393, 1401, 1403, 1409, 1429, 1480, 1483, 1492, 1495, 1495, 1497, 1513, 1514, 1525, 1529, 1546, 1743, 3008, 3018, 3025, 3028, 3034, 3057, 3073, 3097, 3101, 3103, 3106, 3109, 3116, 3120, 3123, 3138, 3140, 3152, 3637
Zero-point energy: 7.742 eV
Entropy at 298.15 K (vibrations below 60 cm^-1 counted as 60): 504.2 J/(mol K)
Rotational constants (GHz): 1.582, 0.415, 0.398

**CC(=O)N[C@H]1CO[C@@H](C(C)(C)C)C1, C10H19NO2**

Vibrational wavenumbers, cm⁻¹: 31, 55, 61, 66, 117, 139, 208, 213, 226, 258, 274, 289, 319, 347, 352, 381, 426, 449, 460, 475, 528, 600, 650, 669, 749, 780, 850, 921, 936, 950, 952, 955, 964, 987, 1004, 1016, 1032, 1048, 1060, 1066, 1093, 1108, 1149, 1202, 1246, 1255, 1266, 1268, 1293, 1313, 1323, 1350, 1377, 1385, 1390, 1402, 1404, 1408, 1430, 1476, 1483, 1493, 1495, 1496, 1498, 1511, 1513, 1519, 1529, 1543, 1745, 2978, 3007, 3027, 3029, 3033, 3052, 3081, 3099, 3102, 3105, 3111, 3114, 3119, 3123, 3126, 3127, 3138, 3163, 3623
Zero-point energy: 7.748 eV
Entropy at 298.15 K (vibrations below 60 cm^-1 counted as 60): 499.6 J/(mol K)
Rotational constants (GHz): 1.260, 0.522, 0.466